Bond strengths of CC(=O)OC(N)C(=O)OCc1ccccc1, calculated (gas phase, 298.15 K, from a machine-learned potential, ±0.03 eV)

{"bond": "C-H", "radicals_formed": "CC(=O)OC(N)C(=O)OCc1cc[c]cc1 + hydrogen atom, [H]", "bond_dissociation_enthalpy_ev": 4.889}
{"bond": "C-H", "radicals_formed": "CC(=O)OC(N)C(=O)OCc1c[c]ccc1 + hydrogen atom, [H]", "bond_dissociation_enthalpy_ev": 4.886}
{"bond": "C-H", "radicals_formed": "CC(=O)OC(N)C(=O)OCc1[c]cccc1 + hydrogen atom, [H]", "bond_dissociation_enthalpy_ev": 4.876}
{"bond": "N-H", "radicals_formed": "CC(=O)OC([NH])C(=O)OCc1ccccc1 + hydrogen atom, [H]", "bond_dissociation_enthalpy_ev": 4.473}
{"bond": "C-C", "radicals_formed": "[CH2]OC(=O)C(N)OC(C)=O + phenyl radical, [c]1ccccc1", "bond_dissociation_enthalpy_ev": 4.434}
{"bond": "C-O", "radicals_formed": "CC(=O)OC(N)[C]=O + [O]Cc1ccccc1", "bond_dissociation_enthalpy_ev": 4.364}
{"bond": "C-O", "radicals_formed": "acetyl radical, C[C]=O + NC([O])C(=O)OCc1ccccc1", "bond_dissociation_enthalpy_ev": 4.362}
{"bond": "C-H", "radicals_formed": "[CH2]C(=O)OC(N)C(=O)OCc1ccccc1 + hydrogen atom, [H]", "bond_dissociation_enthalpy_ev": 4.288}
{"bond": "C-C", "radicals_formed": "methyl radical, [CH3] + NC(O[C]=O)C(=O)OCc1ccccc1", "bond_dissociation_enthalpy_ev": 4.046}
{"bond": "C-H", "radicals_formed": "CC(=O)OC(N)C(=O)O[CH]c1ccccc1 + hydrogen atom, [H]", "bond_dissociation_enthalpy_ev": 3.816}
{"bond": "C-C", "radicals_formed": "CC(=O)O[CH]N + O=[C]OCc1ccccc1", "bond_dissociation_enthalpy_ev": 3.778}
{"bond": "C-H", "radicals_formed": "CC(=O)O[C](N)C(=O)OCc1ccccc1 + hydrogen atom, [H]", "bond_dissociation_enthalpy_ev": 3.699}
{"bond": "C-N", "radicals_formed": "CC(=O)O[CH]C(=O)OCc1ccccc1 + amino radical, [NH2]", "bond_dissociation_enthalpy_ev": 3.630}
{"bond": "C-O", "radicals_formed": "CC(=O)OC(N)C([O])=O + benzyl radical, [CH2]c1ccccc1", "bond_dissociation_enthalpy_ev": 3.354}
{"bond": "C-O", "radicals_formed": "CC([O])=O + N[CH]C(=O)OCc1ccccc1", "bond_dissociation_enthalpy_ev": 3.109}